# Acidities (calculated, isolated molecules, 298.15 K, ±0.6 kcal/mol)

## C#Cc1cccc(C(=O)OCCO)c1

| ion formed | atom | deprotonation enthalpy (kcal/mol) |
| --- | --- | --- |
| [C-]#Cc1cccc(C(=O)OCCO)c1 | C | 364.5 |
| C#Cc1cccc(C(=O)OCC[O-])c1 | O | 368.3 |

## O=C(O)C1CCN(C2CC2)CC1

| ion formed | atom | deprotonation enthalpy (kcal/mol) |
| --- | --- | --- |
| O=C([O-])C1CCN(C2CC2)CC1 | O | 342.8 |
| O=C(O)[C-]1CCN(C2CC2)CC1 | C | 366.7 |

## Nc1ccc(CC(=S)OCCCl)cc1

| ion formed | atom | deprotonation enthalpy (kcal/mol) |
| --- | --- | --- |
| [NH-]c1ccc(CC(=S)OCCCl)cc1 | N | 358.7 |

## CC(C)(C)c1cc(C(F)(F)F)[nH]n1

| ion formed | atom | deprotonation enthalpy (kcal/mol) |
| --- | --- | --- |
| CC(C)(C)c1cc(C(F)(F)F)[n-]n1 | N | 338.4 |

## SCC=Cc1cccc(C2CC2)c1

| ion formed | atom | deprotonation enthalpy (kcal/mol) |
| --- | --- | --- |
| [S-]CC=Cc1cccc(C2CC2)c1 | S | 346.0 |

## CC(=O)Oc1ccc2ccc(C#N)nc2c1

| ion formed | atom | deprotonation enthalpy (kcal/mol) |
| --- | --- | --- |
| [CH2-]C(=O)Oc1ccc2ccc(C#N)nc2c1 | C | 351.1 |

## CC(C)(Cl)CC(N)=O

| ion formed | atom | deprotonation enthalpy (kcal/mol) |
| --- | --- | --- |
| CC(C)(Cl)CC([NH-])=O | N | 353.3 |

## CC(=O)OCC(=O)OCS(C)(=O)=O

| ion formed | atom | deprotonation enthalpy (kcal/mol) |
| --- | --- | --- |
| CC(=O)O[CH-]C(=O)OCS(C)(=O)=O | C | 350.1 |
| [CH2-]C(=O)OCC(=O)OCS(C)(=O)=O | C | 355.5 |
| CC(=O)OCC(=O)O[CH-]S(C)(=O)=O | C | 358.6 |
| [CH2-]S(=O)(=O)COC(=O)COC(C)=O | C | 359.1 |